Calculated acidities of COc1ccc(C2CCC=CC2CC(=O)O)cc1 (gas phase, 298.15 K, machine-learned potential, ±3 kJ/mol)

ion formed	atom	deprotonation enthalpy (kJ/mol)
COc1ccc(C2CCC=CC2CC(=O)[O-])cc1	O	1431.3
COc1ccc(C2CCC=CC2[CH-]C(=O)O)cc1	C	1523.6